## Conformers of CCOc1ncc(C(=O)O[C@@H]2CCCO2)cc1Br (computed, isolated molecules, atoms numbered as in the SMILES, hydrogens last, ±0.4 kJ/mol)

{"conformer": "1", "shape": "C1-C2-O3-C4 -180°; C2-O3-C4-N5 0°; C6-C7-C8-O9 -177°; C7-C8-O10-C11 -178°; C8-O10-C11-C12 -83°", "relative_energy_kj_per_mol": 0.0}
{"conformer": "2", "shape": "C1-C2-O3-C4 81°; C2-O3-C4-N5 2°; C6-C7-C8-O9 -177°; C7-C8-O10-C11 -178°; C8-O10-C11-C12 -83°", "relative_energy_kj_per_mol": 1.8}
{"conformer": "3", "shape": "C1-C2-O3-C4 -81°; C2-O3-C4-N5 -2°; C6-C7-C8-O9 -177°; C7-C8-O10-C11 -177°; C8-O10-C11-C12 -83°", "relative_energy_kj_per_mol": 1.8}
{"conformer": "4", "shape": "C1-C2-O3-C4 82°; C2-O3-C4-N5 2°; C6-C7-C8-O9 0°; C7-C8-O10-C11 -178°; C8-O10-C11-C12 -84°", "relative_energy_kj_per_mol": 2.2}
{"conformer": "5", "shape": "C1-C2-O3-C4 82°; C2-O3-C4-N5 2°; C6-C7-C8-O9 4°; C7-C8-O10-C11 -177°; C8-O10-C11-C12 -83°", "relative_energy_kj_per_mol": 2.2}